**Geometry and vibrations, calculated (isolated molecules, Å, at the energy minimum)**

CN[C@]1(N)Cc2c[nH]nc2[C@@](S)(NC(C)=O)C1, C10H17N5OS:

34
C10H17N5OS
N 1.415 0.894 -1.464
H -1.815 1.213 1.212
H 0.697 0.294 3.419
H 1.717 3.961 -2.298
C 0.760 0.351 0.843
H 1.276 -1.980 -1.974
C 1.602 2.964 -2.715
H 1.823 -1.925 2.079
N -2.264 -0.923 -2.310
H -0.447 -2.133 0.999
H 0.998 3.044 -3.617
H 2.579 2.562 -2.977
C -0.641 -0.382 -1.092
H -2.733 -1.208 -3.148
H 2.233 0.605 -1.969
N -0.316 -1.698 1.904
C -0.345 -0.238 1.745
H 0.834 -3.331 2.461
N -0.226 0.433 3.027
O -0.176 2.479 -1.189
N -0.932 -0.757 -2.333
C -1.710 0.129 1.154
S 1.757 -1.640 -0.771
C 0.877 -2.247 2.530
C 0.758 -0.109 -0.630
C -2.813 -0.675 -1.096
C -1.776 -0.314 -0.267
H -2.490 -0.333 1.760
H -0.886 0.018 3.675
H 1.747 0.156 1.270
H 0.615 1.430 0.837
H 0.896 -1.987 3.587
C 0.856 2.108 -1.722
H -3.872 -0.764 -0.928

Harmonic vibrations (cm^-1): 31, 52, 68, 85, 92, 136, 147, 160, 184, 224, 245, 268, 273, 288, 304, 309, 331, 339, 367, 383, 410, 418, 424, 502, 506, 538, 569, 600, 643, 653, 680, 722, 758, 765, 803, 820, 832, 871, 899, 925, 937, 963, 994, 1016, 1045, 1058, 1069, 1079, 1089, 1108, 1145, 1153, 1171, 1174, 1208, 1221, 1256, 1283, 1297, 1318, 1344, 1364, 1382, 1403, 1419, 1454, 1469, 1478, 1483, 1486, 1491, 1497, 1508, 1514, 1524, 1526, 1621, 1661, 1741, 2689, 2988, 3044, 3052, 3057, 3080, 3104, 3120, 3125, 3139, 3152, 3265, 3487, 3520, 3575, 3652, 3688
Zero-point energy: 737.5 kJ/mol
Entropy at 298.15 K (vibrations below 60 cm^-1 counted as 60): 551.4 J/(mol K)
Rotational constants (GHz): 0.555, 0.384, 0.347

CN[C@]1(/N=C/N2CCCO[C@@H]2C(C)(C)C)CN(CN)[C@H]1S(N)(=O)=O, C14H30N6O3S:

54
C14H30N6O3S
N -3.037 -3.549 2.595
C -0.842 -1.236 1.367
H -0.025 0.525 3.310
H 0.690 3.457 -4.184
H -0.359 -3.000 2.694
S 1.271 -3.162 1.010
C -0.128 0.400 -0.100
C 2.131 0.256 -2.575
H -2.900 -4.115 3.419
H -0.962 2.850 -4.046
C -2.353 -4.127 1.427
C -1.863 -1.892 0.401
N -1.403 -3.240 0.801
C 0.435 1.761 -2.024
H 1.951 -1.187 1.665
H -4.032 -3.480 2.446
H -1.656 4.426 -1.461
C -0.676 -0.294 3.605
H -0.622 4.551 -3.721
C -1.305 3.398 -1.367
H 2.015 4.036 -2.069
H -1.692 -1.715 -0.659
O 1.567 -4.482 1.475
H 2.442 -2.409 2.738
H 1.189 4.014 -0.498
H -0.388 1.137 -2.404
H 0.738 5.204 -1.716
N 2.297 -2.140 1.775
O 1.318 -2.845 -0.381
H 2.741 -0.782 -0.791
N 0.710 1.315 -0.653
C -0.233 3.538 -3.614
H -2.085 2.743 -1.761
C -0.341 -2.701 1.642
C 2.130 1.252 -0.315
H -2.231 -1.335 2.802
O 1.580 1.553 -2.811
N -1.543 -0.654 2.492
C 1.057 4.171 -1.569
H 2.555 2.238 -0.480
H -3.078 -4.411 0.666
C 0.003 3.227 -2.137
H -1.294 0.038 4.436
H 3.878 0.472 -1.300
C 2.821 0.220 -1.210
H -1.106 0.358 -0.580
H 1.333 -0.491 -2.621
H 2.822 0.066 -3.392
N 0.180 -0.337 0.899
H -2.898 -1.663 0.662
H -0.043 -1.121 3.958
H -1.806 -5.023 1.719
H 2.217 1.011 0.740
H -1.173 3.180 -0.308

Harmonic vibrations (cm^-1): 15, 34, 48, 53, 60, 63, 77, 94, 106, 122, 125, 137, 167, 173, 190, 196, 211, 229, 237, 250, 266, 275, 279, 298, 301, 306, 316, 321, 340, 363, 377, 381, 397, 412, 427, 471, 479, 488, 499, 521, 546, 564, 602, 620, 648, 679, 732, 748, 778, 802, 806, 838, 857, 869, 877, 892, 906, 916, 937, 945, 955, 958, 964, 972, 977, 999, 1016, 1034, 1045, 1050, 1058, 1072, 1075, 1080, 1099, 1115, 1129, 1142, 1153, 1162, 1175, 1192, 1197, 1228, 1239, 1242, 1261, 1275, 1282, 1292, 1301, 1307, 1317, 1317, 1334, 1347, 1368, 1379, 1381, 1384, 1398, 1400, 1401, 1406, 1407, 1428, 1432, 1450, 1455, 1486, 1491, 1491, 1492, 1495, 1497, 1497, 1503, 1511, 1513, 1514, 1521, 1533, 1545, 1584, 1662, 1702, 2953, 2960, 3019, 3025, 3030, 3034, 3044, 3051, 3059, 3060, 3085, 3092, 3097, 3099, 3101, 3106, 3107, 3114, 3115, 3116, 3122, 3132, 3133, 3139, 3153, 3407, 3472, 3535, 3602, 3621
Zero-point energy: 1231.8 kJ/mol
Entropy at 298.15 K (vibrations below 60 cm^-1 counted as 60): 718.4 J/(mol K)
Rotational constants (GHz): 0.384, 0.138, 0.121

CN[C@]1(/N=N/C2CCCCCC2)CNCCCN1, C13H27N5:

45
C13H27N5
C -3.340 1.608 -1.414
C 2.198 -0.633 1.743
H -3.699 1.704 -2.440
H -1.545 -1.522 1.025
N 1.996 -1.954 1.193
H -5.398 1.396 -0.876
N 2.598 1.713 1.384
H 3.989 -2.458 1.206
C 3.156 -2.503 0.500
H 1.172 -1.980 0.604
C 3.731 -0.318 -0.718
H -3.782 -0.731 1.430
H 2.827 -2.050 -1.580
H -1.839 -1.732 -0.694
C -2.086 -1.108 0.170
H 3.220 -0.563 2.115
H 2.300 1.766 2.350
H 1.533 -0.483 2.598
H -5.526 -0.856 -0.345
H -3.839 -2.249 0.563
C 2.313 2.977 0.711
H -4.285 -0.924 -1.574
H 2.735 2.944 -0.289
H -3.158 2.624 -1.059
C -2.014 0.847 -1.455
C -4.442 0.984 -0.551
H -2.076 0.016 -2.161
H 4.510 -2.282 -1.144
H -1.807 0.978 0.710
H 1.243 3.195 0.629
C -4.505 -0.545 -0.572
H -4.317 1.301 0.488
C 3.571 -1.834 -0.807
H 1.739 -0.037 -1.118
N 0.493 0.742 0.765
H 2.962 -3.561 0.316
H -1.244 1.517 -1.842
N 2.468 0.392 -0.563
H 2.791 3.781 1.267
C 1.980 0.560 0.776
C -1.552 0.295 -0.107
H 4.387 -0.036 0.107
C -3.581 -1.193 0.459
N -0.086 0.172 -0.166
H 4.210 0.042 -1.630

Harmonic vibrations (cm^-1): 19, 39, 58, 75, 82, 118, 128, 150, 165, 184, 190, 234, 257, 269, 297, 326, 330, 352, 359, 395, 397, 427, 452, 497, 505, 514, 537, 556, 635, 650, 727, 736, 744, 785, 795, 822, 836, 857, 870, 882, 897, 907, 918, 947, 976, 979, 1024, 1033, 1036, 1052, 1066, 1078, 1083, 1085, 1099, 1141, 1147, 1155, 1161, 1169, 1196, 1205, 1213, 1229, 1236, 1248, 1270, 1276, 1281, 1302, 1312, 1322, 1337, 1344, 1351, 1366, 1375, 1388, 1389, 1393, 1396, 1399, 1400, 1404, 1412, 1447, 1475, 1485, 1488, 1490, 1490, 1493, 1495, 1498, 1500, 1508, 1509, 1514, 1516, 1527, 1544, 1608, 3001, 3006, 3017, 3020, 3020, 3024, 3025, 3026, 3027, 3032, 3036, 3039, 3054, 3062, 3063, 3071, 3074, 3077, 3077, 3083, 3087, 3092, 3099, 3146, 3514, 3520, 3524
Zero-point energy: 1080.6 kJ/mol
Entropy at 298.15 K (vibrations below 60 cm^-1 counted as 60): 571.1 J/(mol K)
Rotational constants (GHz): 0.712, 0.221, 0.195

CN[C@]1(/N=N/c2c(CO)cccc2[C@H](C)OC)[C@H](F)CCC[C@H]1S, C17H26FN3O2S:

50
C17H26FN3O2S
H 1.500 -0.834 -4.096
C -3.084 0.340 2.736
H 4.513 -0.223 -1.846
H 0.889 1.712 -2.549
C 3.193 0.346 -3.465
H 3.328 -1.450 -2.304
H -3.361 3.395 1.302
H -3.477 -0.226 3.568
H -0.198 0.214 3.475
H 3.457 1.403 -3.374
H 2.961 2.388 -1.594
H -0.391 -1.236 4.486
H 0.653 -3.390 -0.797
S 2.955 1.748 -0.421
H -1.936 -3.472 3.133
C 1.076 -0.129 -1.446
H 2.726 -0.526 -0.141
C 1.153 -2.445 -0.596
H -3.423 -2.599 2.736
H -4.251 2.082 3.196
H 1.166 -0.895 3.717
H -1.603 -2.138 1.126
H 2.225 -2.645 -0.592
C -2.077 1.843 0.592
H -2.299 3.484 -0.736
C 0.812 0.641 -2.746
C -1.653 0.525 0.817
F -0.510 0.401 -3.122
C 0.089 -0.834 3.591
C -2.394 -2.486 3.075
H 0.852 -2.102 0.396
N 0.209 0.539 -0.430
H 0.295 2.613 -0.152
H -2.412 -2.060 4.077
C 2.551 0.079 -1.031
C -3.020 2.381 1.468
C -1.581 2.685 -0.558
N 0.818 -1.523 -1.681
N -0.759 -0.148 -0.069
C -3.520 1.645 2.530
O -0.219 -1.590 2.437
C 3.481 -0.380 -2.155
H -0.163 -1.615 -1.911
C 1.727 0.206 -3.868
H 1.506 0.808 -4.750
H -1.522 2.080 -1.467
C -1.606 -1.636 2.094
O -0.347 3.324 -0.285
C -2.156 -0.241 1.881
H 3.827 -0.057 -4.254

Harmonic vibrations (cm^-1): 21, 43, 48, 56, 66, 74, 95, 111, 136, 142, 149, 158, 164, 183, 193, 204, 211, 229, 239, 260, 274, 287, 289, 300, 315, 322, 350, 362, 370, 398, 410, 446, 473, 488, 502, 505, 517, 558, 573, 600, 624, 645, 655, 685, 696, 718, 769, 790, 805, 828, 843, 866, 872, 883, 900, 930, 940, 946, 969, 982, 995, 1017, 1023, 1042, 1056, 1070, 1077, 1083, 1092, 1109, 1112, 1134, 1144, 1158, 1165, 1183, 1188, 1190, 1208, 1211, 1222, 1227, 1242, 1261, 1268, 1292, 1297, 1304, 1328, 1344, 1363, 1367, 1376, 1386, 1387, 1392, 1392, 1408, 1409, 1435, 1468, 1474, 1476, 1478, 1492, 1495, 1503, 1508, 1508, 1510, 1514, 1516, 1520, 1520, 1541, 1590, 1632, 1642, 2716, 3013, 3026, 3035, 3038, 3048, 3050, 3061, 3067, 3068, 3075, 3077, 3090, 3092, 3101, 3105, 3119, 3122, 3126, 3134, 3137, 3179, 3194, 3209, 3544, 3694
Zero-point energy: 1106.2 kJ/mol
Entropy at 298.15 K (vibrations below 60 cm^-1 counted as 60): 687.8 J/(mol K)
Rotational constants (GHz): 0.354, 0.166, 0.143

CN[C@]1(/N=N/c2c(CO)cccc2[C@@H](C)OC)[C@@H](F)CCC[C@@H]1S, C17H26FN3O2S:

50
C17H26FN3O2S
H -3.607 1.555 3.575
C 1.418 -0.528 -1.819
C 3.469 -0.023 0.201
H -0.301 -1.898 0.132
C 2.198 -0.301 -3.091
S 0.885 3.469 -0.746
H -3.151 -2.473 0.318
H -2.851 3.218 2.135
H 3.838 -0.744 -0.529
C -0.613 -2.223 1.127
C 1.620 0.875 -3.866
H 0.609 0.627 -4.196
H -2.294 -2.502 3.149
C 0.811 1.911 -1.700
H 1.152 -3.404 1.435
C -2.243 -1.461 2.858
H 2.214 1.058 -4.761
H -2.025 2.103 -0.289
H -3.659 -0.808 4.324
C 0.600 -2.617 1.946
H -2.927 -4.192 -0.071
C 1.375 0.715 -0.913
H 1.245 -1.755 2.093
N -0.594 0.711 0.304
F 0.098 -0.846 -2.153
C 1.585 2.129 -3.002
H 1.799 -1.376 -1.250
H -0.234 1.715 -1.928
H 2.644 1.845 0.134
H 2.172 -1.218 -3.680
O -1.409 -3.389 0.991
C -2.990 0.814 3.085
H 4.337 0.434 0.670
H -0.386 3.475 -0.327
H 0.282 -2.990 2.919
C -3.018 -0.513 3.505
H -1.998 -2.952 -0.947
H 1.115 2.952 -3.539
C -1.398 -1.111 1.801
H -1.145 3.041 1.723
H 2.902 -0.560 0.964
C -2.183 1.196 2.024
N 2.711 1.032 -0.465
C -1.368 0.231 1.409
H 3.236 -0.101 -2.820
H 2.604 2.435 -2.757
O -2.521 2.775 0.193
N 0.570 0.276 0.260
C -2.424 -3.234 0.020
C -2.146 2.627 1.555

Harmonic vibrations (cm^-1): 22, 44, 55, 67, 74, 101, 104, 112, 120, 128, 139, 155, 166, 173, 194, 196, 212, 226, 233, 246, 252, 277, 280, 293, 303, 322, 341, 352, 368, 389, 403, 436, 458, 483, 513, 524, 530, 565, 568, 590, 603, 625, 640, 670, 711, 742, 782, 786, 804, 816, 859, 867, 872, 886, 925, 928, 936, 949, 973, 995, 1000, 1018, 1023, 1031, 1056, 1066, 1077, 1092, 1101, 1103, 1124, 1137, 1147, 1157, 1160, 1185, 1188, 1190, 1200, 1206, 1222, 1235, 1240, 1267, 1272, 1274, 1285, 1304, 1323, 1348, 1358, 1366, 1371, 1382, 1389, 1390, 1396, 1403, 1405, 1452, 1459, 1472, 1474, 1481, 1490, 1493, 1500, 1500, 1501, 1502, 1504, 1509, 1516, 1519, 1535, 1579, 1635, 1641, 2698, 2998, 3001, 3026, 3046, 3048, 3049, 3053, 3054, 3062, 3083, 3092, 3094, 3100, 3106, 3109, 3117, 3126, 3129, 3140, 3143, 3180, 3191, 3205, 3520, 3738
Zero-point energy: 1105.0 kJ/mol
Entropy at 298.15 K (vibrations below 60 cm^-1 counted as 60): 688.8 J/(mol K)
Rotational constants (GHz): 0.313, 0.184, 0.143

CNC1(/N=N/c2ccc(N(C)C(=O)O)cc2)CC1, C12H16N4O2:

34
C12H16N4O2
N 0.685 -0.183 2.168
H -0.822 0.300 -5.813
H 2.275 0.556 5.043
C -1.212 0.378 -4.805
C -0.508 -0.453 -2.585
C 0.898 -1.069 4.433
C 0.666 -0.763 -0.500
H -0.274 3.287 4.158
H 0.383 -1.047 5.380
N -0.638 -0.679 -3.979
H -0.920 1.335 -4.383
H 0.391 2.705 2.622
N -0.195 0.420 1.524
C 0.696 0.155 3.572
C -1.271 0.663 -0.589
H -2.300 0.320 -4.845
H -1.052 1.088 3.790
H 1.238 -1.681 -2.345
C 0.374 2.542 3.702
C 2.024 -0.103 4.227
H 1.473 -1.200 0.069
H 2.834 -0.403 3.582
N -0.093 1.213 4.090
H -0.508 -2.868 -6.083
H -2.225 0.840 -2.496
O -0.042 -2.899 -3.894
C 0.537 -1.028 -1.852
C -1.410 0.394 -1.946
H 0.952 -2.021 3.927
O -0.703 -1.961 -5.824
C -0.426 -1.924 -4.496
H -1.965 1.317 -0.081
C -0.242 0.083 0.139
H 1.380 2.687 4.091

Harmonic vibrations (cm^-1): 17, 36, 59, 66, 91, 102, 136, 150, 160, 174, 190, 221, 232, 270, 293, 353, 379, 391, 414, 422, 443, 472, 523, 540, 554, 584, 616, 622, 649, 719, 745, 757, 781, 791, 800, 837, 863, 889, 930, 948, 952, 957, 968, 995, 1003, 1032, 1053, 1082, 1103, 1126, 1138, 1158, 1161, 1168, 1178, 1196, 1205, 1233, 1246, 1274, 1334, 1335, 1343, 1381, 1431, 1449, 1456, 1457, 1484, 1490, 1497, 1508, 1509, 1533, 1535, 1542, 1560, 1633, 1654, 1797, 3020, 3045, 3093, 3126, 3130, 3157, 3160, 3180, 3196, 3212, 3216, 3241, 3253, 3264, 3531, 3808
Zero-point energy: 729.8 kJ/mol
Entropy at 298.15 K (vibrations below 60 cm^-1 counted as 60): 560.9 J/(mol K)
Rotational constants (GHz): 1.286, 0.153, 0.141